Conformers, calculated (isolated molecules, atoms numbered as in the SMILES, hydrogens last, ±0.1 kcal/mol)

**CC[C@H](O)/C(O)=C(/OCN1CCSC1)c1conn1**

| conformer | shape | ΔE (kcal/mol) |
| --- | --- | --- |
| 1 | C1-C2-C3-O4 61°; C2-C3-O4-H26 152°; C2-C3-C5-O6 92°; C3-C5-O6-H27 11°; C5-C7-O8-C9 57°; hydrogen bond O6-H···O4 1.95 Å | 0.00 |
| 2 | C1-C2-C3-O4 -65°; C2-C3-O4-H26 160°; C2-C3-C5-O6 28°; C3-C5-O6-H27 -179°; C5-C7-O8-C9 -52°; hydrogen bond O4-H···N19 2.18 Å; hydrogen bond O6-H···N10 1.75 Å | 1.23 |
| 3 | C1-C2-C3-O4 -62°; C2-C3-O4-H26 47°; C2-C3-C5-O6 91°; C3-C5-O6-H27 17°; C5-C7-O8-C9 -39°; hydrogen bond O6-H···O4 1.90 Å | 2.34 |
| 4 | C1-C2-C3-O4 -176°; C2-C3-O4-H26 -58°; C2-C3-C5-O6 44°; C3-C5-O6-H27 155°; C5-C7-O8-C9 93°; hydrogen bond O6-H···N10 1.96 Å | 2.63 |
| 5 | C1-C2-C3-O4 -173°; C2-C3-O4-H26 -60°; C2-C3-C5-O6 37°; C3-C5-O6-H27 -180°; C5-C7-O8-C9 124° | 4.88 |

**CC[C@H](O)/C(O)=C(\OCN1CCSC1)c1conn1**

| conformer | shape | ΔE (kcal/mol) |
| --- | --- | --- |
| 1 | C1-C2-C3-O4 -64°; C2-C3-O4-H26 167°; C2-C3-C5-O6 75°; C3-C5-O6-H27 20°; C5-C7-O8-C9 -100°; hydrogen bond O6-H···O4 2.10 Å | 0.00 |
| 2 | C1-C2-C3-O4 -170°; C2-C3-O4-H26 -118°; C2-C3-C5-O6 -81°; C3-C5-O6-H27 177°; C5-C7-O8-C9 -86°; hydrogen bond O6-H···N19 1.91 Å | 0.14 |
| 3 | C1-C2-C3-O4 -65°; C2-C3-O4-H26 164°; C2-C3-C5-O6 76°; C3-C5-O6-H27 19°; C5-C7-O8-C9 114°; hydrogen bond O6-H···O4 2.10 Å | 0.26 |
| 4 | C1-C2-C3-O4 -65°; C2-C3-O4-H26 145°; C2-C3-C5-O6 96°; C3-C5-O6-H27 12°; C5-C7-O8-C9 -102°; hydrogen bond O6-H···O4 1.96 Å | 1.25 |
| 5 | C1-C2-C3-O4 -60°; C2-C3-O4-H26 -74°; C2-C3-C5-O6 70°; C3-C5-O6-H27 -180°; C5-C7-O8-C9 -106°; hydrogen bond O6-H···N19 1.88 Å | 1.78 |

**C#Cc1nnccc1C=O**

| conformer | shape | ΔE (kcal/mol) |
| --- | --- | --- |
| 1 | C7-C8-C9-O10 0° | 0.00 |
| 2 | C7-C8-C9-O10 180° | 3.06 |

**CC(C)(C)[C@]1(/C=N\O)CCc2nscc21**

| conformer | shape | ΔE (kcal/mol) |
| --- | --- | --- |
| 1 | C1-C2-C5-C6 178°; C2-C5-C6-N7 176°; C6-N7-O8-H26 -179° | 0.00 |
| 2 | C1-C2-C5-C6 -71°; C2-C5-C6-N7 90°; C6-N7-O8-H26 179° | 1.65 |
| 3 | C1-C2-C5-C6 -165°; C2-C5-C6-N7 -93°; C6-N7-O8-H26 -179° | 2.01 |

**CC(=O)NCOC(=O)OC[N+](=O)[O-]**

| conformer | shape | ΔE (kcal/mol) |
| --- | --- | --- |
| 1 | C1-C2-N4-C5 174°; C2-N4-C5-O6 -89°; N4-C5-O6-C7 -68°; C5-O6-C7-O8 -3°; O6-C7-O9-C10 -174° | 0.00 |
| 2 | C1-C2-N4-C5 -12°; C2-N4-C5-O6 -77°; N4-C5-O6-C7 -73°; C5-O6-C7-O8 0°; O6-C7-O9-C10 174° | 2.14 |
| 3 | C1-C2-N4-C5 -175°; C2-N4-C5-O6 87°; N4-C5-O6-C7 -176°; C5-O6-C7-O8 0°; O6-C7-O9-C10 175° | 2.32 |
| 4 | C1-C2-N4-C5 -11°; C2-N4-C5-O6 -77°; N4-C5-O6-C7 -71°; C5-O6-C7-O8 -3°; O6-C7-O9-C10 -174° | 2.59 |
| 5 | C1-C2-N4-C5 -13°; C2-N4-C5-O6 -76°; N4-C5-O6-C7 -179°; C5-O6-C7-O8 -1°; O6-C7-O9-C10 -174° | 3.98 |

**CC(=O)N[C@H]1NC(=O)NC1=O**

| conformer | shape | ΔE (kcal/mol) |
| --- | --- | --- |
| 1 | C1-C2-N4-C5 177°; C2-N4-C5-N6 67° | 0.00 |
| 2 | C1-C2-N4-C5 173°; C2-N4-C5-N6 68° | 0.01 |
| 3 | C1-C2-N4-C5 -173°; C2-N4-C5-N6 -71° | 2.32 |
| 4 | C1-C2-N4-C5 -16°; C2-N4-C5-N6 162° | 5.23 |